**Conformers, calculated (isolated molecules, atoms numbered as in the SMILES, hydrogens last, ±0.4 kJ/mol)**

**CC(C)(C)C(=O)/C=C\[C@H](O)C1CC1**

conformer: shape, ΔE (kJ/mol)
1: C1-C2-C5-O6 -125°; C2-C5-C7-C8 -158°; C7-C8-C9-O10 -75°; C8-C9-O10-H26 68°; C8-C9-C11-C12 -83°; hydrogen bond O10-H···O6 2.00 Å, 0.0
2: C1-C2-C5-O6 -115°; C2-C5-C7-C8 161°; C7-C8-C9-O10 -138°; C8-C9-O10-H26 -166°; C8-C9-C11-C12 -91°, 4.5
3: C1-C2-C5-O6 115°; C2-C5-C7-C8 -174°; C7-C8-C9-O10 42°; C8-C9-O10-H26 -63°; C8-C9-C11-C12 -85°; hydrogen bond O10-H···O6 1.81 Å, 4.5

**CC(C)(C)C(=O)/C=C/[C@H](O)CC(=O)O**

1: C1-C2-C5-O6 -119°; C2-C5-C7-C8 176°; C7-C8-C9-O10 0°; C8-C9-O10-H27 176°; C8-C9-C11-C12 -178°; hydrogen bond O10-H···O13 2.07 Å, 0.0
2: C1-C2-C5-O6 -120°; C2-C5-C7-C8 177°; C7-C8-C9-O10 -1°; C8-C9-O10-H27 -73°; C8-C9-C11-C12 67°; hydrogen bond O10-H···O13 2.00 Å, 3.7
3: C1-C2-C5-O6 -120°; C2-C5-C7-C8 -173°; C7-C8-C9-O10 -129°; C8-C9-O10-H27 178°; C8-C9-C11-C12 179°; hydrogen bond O10-H···O13 2.09 Å, 7.6
4: C1-C2-C5-O6 -122°; C2-C5-C7-C8 -175°; C7-C8-C9-O10 -122°; C8-C9-O10-H27 -68°; C8-C9-C11-C12 64°; hydrogen bond O10-H···O13 2.06 Å, 9.9

**CC(C)(C)C(=O)/C=C/[C@H](O)OC(F)(F)F**

1: C1-C2-C5-O6 -120°; C2-C5-C7-C8 -173°; C7-C8-C9-O10 -6°; C8-C9-O10-H28 172°; C8-C9-O11-C12 -149°, 0.0
2: C1-C2-C5-O6 -121°; C2-C5-C7-C8 178°; C7-C8-C9-O10 125°; C8-C9-O10-H28 -48°; C8-C9-O11-C12 -146°, 1.2
3: C1-C2-C5-O6 -121°; C2-C5-C7-C8 177°; C7-C8-C9-O10 -129°; C8-C9-O10-H28 174°; C8-C9-O11-C12 -150°, 4.4
4: C1-C2-C5-O6 -122°; C2-C5-C7-C8 -177°; C7-C8-C9-O10 -124°; C8-C9-O10-H28 174°; C8-C9-O11-C12 -151°, 4.4

**CC(C)(C)C(=O)/C=C\[C@H](O)Oc1ccccc1**

1: C1-C2-C5-O6 114°; C2-C5-C7-C8 138°; C7-C8-C9-O10 68°; C8-C9-O10-H30 -54°; C8-C9-O11-C12 -162°; hydrogen bond O10-H···O6 1.84 Å, 0.0
2: C1-C2-C5-O6 -6°; C2-C5-C7-C8 -157°; C7-C8-C9-O10 -78°; C8-C9-O10-H30 71°; C8-C9-O11-C12 -162°; hydrogen bond O10-H···O6 2.01 Å, 1.3
3: C1-C2-C5-O6 -128°; C2-C5-C7-C8 -164°; C7-C8-C9-O10 -74°; C8-C9-O10-H30 72°; C8-C9-O11-C12 -164°; hydrogen bond O10-H···O6 1.98 Å, 1.4
4: C1-C2-C5-O6 -122°; C2-C5-C7-C8 -171°; C7-C8-C9-O10 26°; C8-C9-O10-H30 -48°; C8-C9-O11-C12 -156°; hydrogen bond O10-H···O6 1.72 Å, 4.0

**CC(C)(C)C(=O)/C=C/[C@H](O)[SiH3]**

1: C1-C2-C5-O6 0°; C2-C5-C7-C8 -177°; C7-C8-C9-O10 12°; C8-C9-O10-H24 58°, 0.0
2: C1-C2-C5-O6 -119°; C2-C5-C7-C8 -178°; C7-C8-C9-O10 10°; C8-C9-O10-H24 179°, 3.2
3: C1-C2-C5-O6 -120°; C2-C5-C7-C8 176°; C7-C8-C9-O10 6°; C8-C9-O10-H24 -66°, 4.5
4: C1-C2-C5-O6 1°; C2-C5-C7-C8 -177°; C7-C8-C9-O10 -145°; C8-C9-O10-H24 -172°, 10.8
5: C1-C2-C5-O6 -70°; C2-C5-C7-C8 180°; C7-C8-C9-O10 -141°; C8-C9-O10-H24 56°, 11.9

**CC(C)(C)[C@H](O)/C=C/C(=O)C#N**

1: C1-C2-C5-O6 -58°; C2-C5-O6-H23 64°; C2-C5-C7-C8 122°; C7-C8-C9-O10 -180°, 0.0
2: C1-C2-C5-O6 -57°; C2-C5-O6-H23 -58°; C2-C5-C7-C8 129°; C7-C8-C9-O10 -179°, 3.0
3: C1-C2-C5-O6 -58°; C2-C5-O6-H23 64°; C2-C5-C7-C8 121°; C7-C8-C9-O10 0°, 7.7
4: C1-C2-C5-O6 -59°; C2-C5-O6-H23 -62°; C2-C5-C7-C8 -115°; C7-C8-C9-O10 180°, 7.8
5: C1-C2-C5-O6 -175°; C2-C5-O6-H23 -56°; C2-C5-C7-C8 129°; C7-C8-C9-O10 1°, 10.9